Bond dissociation enthalpy by substituent (calculated, gas phase, 298.15 K, from a machine-learned potential, ±0.5 kcal/mol)

| substituent | molecule | product | bond dissociation enthalpy (kcal/mol) |
| --- | --- | --- | --- |
| hydroxy | NCCCCCO | NCC[CH]CCO + [H] | 95.6 |
| methyl | CCCCCCN | CCC[CH]CCN + [H] | 98.6 |
| fluoro | NCCCCCF | NCC[CH]CCF + [H] | 99.2 |
| methoxycarbonyl | COC(=O)CCCCCN | COC(=O)CC[CH]CCN + [H] | 99.3 |
| bromo | NCCCCCBr | NCC[CH]CCBr + [H] | 98.7 |

| substituent | molecule | product | bond dissociation enthalpy (kcal/mol) |
| --- | --- | --- | --- |
| cyano | CC(CC#N)CC(C)(C)C | CC([CH]C(C)(C)C)CC#N + [H] | 97.9 |
| formyl | CC(CC=O)CC(C)(C)C | CC([CH]C(C)(C)C)CC=O + [H] | 97.7 |
| tert-butyl | CC(CC(C)(C)C)CC(C)(C)C | CC([CH]C(C)(C)C)CC(C)(C)C + [H] | 96.6 |
| methyl | CCC(C)CC(C)(C)C | CCC(C)[CH]C(C)(C)C + [H] | 97.2 |
| acetyl | CC(=O)CC(C)CC(C)(C)C | CC(=O)CC(C)[CH]C(C)(C)C + [H] | 97.7 |

| substituent | molecule | product | bond dissociation enthalpy (kcal/mol) |
| --- | --- | --- | --- |
| cyano | N#Cc1ccccc1C#N | N#Cc1c[c]ccc1C#N + [H] | 113.9 |
| methylsulfonyl | CS(=O)(=O)c1ccccc1C#N | CS(=O)(=O)c1cc[c]cc1C#N + [H] | 113.8 |
| hydroxy | N#Cc1ccccc1O | N#Cc1c[c]ccc1O + [H] | 114.4 |
| vinyl | C=Cc1ccccc1C#N | C=Cc1cc[c]cc1C#N + [H] | 113.7 |
| dimethylamino | CN(C)c1ccccc1C#N | CN(C)c1cc[c]cc1C#N + [H] | 114.1 |